Computed conformers (gas phase, atoms numbered as in the SMILES, hydrogens last, ±0.4 kJ/mol):

**CC(=O)C/C=C/[C@H](O)C=O**

conformer	shape	energy above the lowest (kJ/mol)
1	C1-C2-C4-C5 -177°; C2-C4-C5-C6 121°; C5-C6-C7-O8 -135°; C6-C7-O8-H19 -124°; C6-C7-C9-O10 122°; hydrogen bond O8-H···O10 2.04 Å	0.00
2	C1-C2-C4-C5 163°; C2-C4-C5-C6 -134°; C5-C6-C7-O8 -134°; C6-C7-O8-H19 -125°; C6-C7-C9-O10 122°; hydrogen bond O8-H···O10 2.04 Å	1.86
3	C1-C2-C4-C5 88°; C2-C4-C5-C6 -115°; C5-C6-C7-O8 -130°; C6-C7-O8-H19 -125°; C6-C7-C9-O10 122°; hydrogen bond O8-H···O10 2.04 Å	2.05
4	C1-C2-C4-C5 -117°; C2-C4-C5-C6 120°; C5-C6-C7-O8 -134°; C6-C7-O8-H19 -125°; C6-C7-C9-O10 123°; hydrogen bond O8-H···O10 2.04 Å	3.41
5	C1-C2-C4-C5 -86°; C2-C4-C5-C6 -21°; C5-C6-C7-O8 3°; C6-C7-O8-H19 -124°; C6-C7-C9-O10 125°; hydrogen bond O8-H···O10 2.03 Å	5.04

**CC(=O)C/C=C\[C@H](O)C=O**

conformer	shape	energy above the lowest (kJ/mol)
1	C1-C2-C4-C5 -155°; C2-C4-C5-C6 -74°; C5-C6-C7-O8 -127°; C6-C7-O8-H19 -123°; C6-C7-C9-O10 122°; hydrogen bond O8-H···O10 2.00 Å	0.00
2	C1-C2-C4-C5 -96°; C2-C4-C5-C6 -79°; C5-C6-C7-O8 -4°; C6-C7-O8-H19 64°; C6-C7-C9-O10 -61°; hydrogen bond O8-H···O3 1.84 Å	5.45
3	C1-C2-C4-C5 -83°; C2-C4-C5-C6 106°; C5-C6-C7-O8 -123°; C6-C7-O8-H19 -122°; C6-C7-C9-O10 120°; hydrogen bond O8-H···O10 2.04 Å	7.55

**CC(=O)C/C=C/[C@H](O)N(C)C**

conformer	shape	energy above the lowest (kJ/mol)
1	C1-C2-C4-C5 180°; C2-C4-C5-C6 -119°; C5-C6-C7-O8 -12°; C6-C7-O8-H20 -48°; C6-C7-N9-C10 -170°	0.00
2	C1-C2-C4-C5 -173°; C2-C4-C5-C6 120°; C5-C6-C7-O8 -142°; C6-C7-O8-H20 -169°; C6-C7-N9-C10 -76°	0.35
3	C1-C2-C4-C5 -175°; C2-C4-C5-C6 124°; C5-C6-C7-O8 -139°; C6-C7-O8-H20 -169°; C6-C7-N9-C10 -76°	0.38
4	C1-C2-C4-C5 85°; C2-C4-C5-C6 -114°; C5-C6-C7-O8 -136°; C6-C7-O8-H20 -169°; C6-C7-N9-C10 50°	1.79
5	C1-C2-C4-C5 83°; C2-C4-C5-C6 -111°; C5-C6-C7-O8 -134°; C6-C7-O8-H20 -169°; C6-C7-N9-C10 -77°	1.81